# Computed reaction enthalpies from bond strengths (isolated molecules, 298.15 K, bond dissociation enthalpies in kJ/mol, ±2 kJ/mol)

CC(=O)NC(C)O + F (hydrogen fluoride) -> CC(O)F + CC(N)=O (acetamide)
Broken: C-N in CC(=O)NC(C)O 413.2, F-H in F (hydrogen fluoride) 570.3
Formed: C-F in CC(O)F 497.8, N-H in CC(N)=O (acetamide) 466.9
ΔH = 983.5 - 964.7 = 18.8 kJ/mol

CC=CC(=O)COC(C)=O + Br (hydrogen bromide) -> CC=CBr + CC(=O)OCC=O
Broken: C-C in CC=CC(=O)COC(C)=O 408.7, Br-H in Br (hydrogen bromide) 364.7
Formed: C-Br in CC=CBr 339.1, C-H in CC(=O)OCC=O 374.7
ΔH = 773.4 - 713.8 = 59.6 kJ/mol